# Conformers, computed (isolated molecules, atoms numbered as in the SMILES, hydrogens last, machine-learned potential, ±0.1 kcal/mol)

## CC#CCO/C=C\C(C)C

conformer,shape,relative energy (kcal/mol)
1,C3-C4-O5-C6 66°; C4-O5-C6-C7 175°; C6-C7-C8-C9 116°,0.00
2,C3-C4-O5-C6 69°; C4-O5-C6-C7 -155°; C6-C7-C8-C9 -125°,0.08
3,C3-C4-O5-C6 179°; C4-O5-C6-C7 170°; C6-C7-C8-C9 117°,0.95
4,C3-C4-O5-C6 178°; C4-O5-C6-C7 167°; C6-C7-C8-C9 121°,0.96

## CC#CCO/C=C/CN

conformer,shape,relative energy (kcal/mol)
1,C3-C4-O5-C6 -72°; C4-O5-C6-C7 2°; C6-C7-C8-N9 -119°; C7-C8-N9-H19 63°,0.00
2,C3-C4-O5-C6 72°; C4-O5-C6-C7 -1°; C6-C7-C8-N9 115°; C7-C8-N9-H19 65°,0.11
3,C3-C4-O5-C6 -73°; C4-O5-C6-C7 2°; C6-C7-C8-N9 113°; C7-C8-N9-H19 -52°,0.22
4,C3-C4-O5-C6 180°; C4-O5-C6-C7 0°; C6-C7-C8-N9 -115°; C7-C8-N9-H19 -64°,0.54
5,C3-C4-O5-C6 -73°; C4-O5-C6-C7 2°; C6-C7-C8-N9 -1°; C7-C8-N9-H19 -59°,1.16

## CC#CCO/C=C/Cc1ccccc1

conformer,shape,relative energy (kcal/mol)
1,C3-C4-O5-C6 -67°; C4-O5-C6-C7 -3°; C6-C7-C8-C9 -115°; C7-C8-C9-C10 -147°,0.00
2,C3-C4-O5-C6 -67°; C4-O5-C6-C7 -3°; C6-C7-C8-C9 -118°; C7-C8-C9-C10 -140°,0.02
3,C3-C4-O5-C6 -73°; C4-O5-C6-C7 3°; C6-C7-C8-C9 120°; C7-C8-C9-C10 -55°,0.81
4,C3-C4-O5-C6 -178°; C4-O5-C6-C7 -1°; C6-C7-C8-C9 -117°; C7-C8-C9-C10 -124°,1.13
5,C3-C4-O5-C6 -73°; C4-O5-C6-C7 2°; C6-C7-C8-C9 -1°; C7-C8-C9-C10 -90°,1.25

## CC#CCO/C=C\Cc1ccccc1

conformer,shape,relative energy (kcal/mol)
1,C3-C4-O5-C6 -67°; C4-O5-C6-C7 148°; C6-C7-C8-C9 -108°; C7-C8-C9-C10 -108°,0.00
2,C3-C4-O5-C6 -66°; C4-O5-C6-C7 -172°; C6-C7-C8-C9 -104°; C7-C8-C9-C10 -122°,0.62
3,C3-C4-O5-C6 -67°; C4-O5-C6-C7 162°; C6-C7-C8-C9 103°; C7-C8-C9-C10 119°,0.71
4,C3-C4-O5-C6 -67°; C4-O5-C6-C7 167°; C6-C7-C8-C9 103°; C7-C8-C9-C10 116°,0.72
5,C3-C4-O5-C6 -64°; C4-O5-C6-C7 -167°; C6-C7-C8-C9 113°; C7-C8-C9-C10 -65°,0.89

## CC#CCO/C=C\F

conformer,shape,relative energy (kcal/mol)
1,C3-C4-O5-C6 -64°; C4-O5-C6-C7 -164°,0.00
2,C3-C4-O5-C6 -65°; C4-O5-C6-C7 -15°,0.48
3,C3-C4-O5-C6 -180°; C4-O5-C6-C7 1°,0.60
4,C3-C4-O5-C6 176°; C4-O5-C6-C7 164°,1.34

## CC#CCO/C=C/N

conformer,shape,relative energy (kcal/mol)
1,C3-C4-O5-C6 -72°; C4-O5-C6-C7 2°; C6-C7-N8-H16 -9°,0.00
2,C3-C4-O5-C6 -74°; C4-O5-C6-C7 7°; C6-C7-N8-H16 133°,0.25
3,C3-C4-O5-C6 64°; C4-O5-C6-C7 135°; C6-C7-N8-H16 14°,0.36
4,C3-C4-O5-C6 179°; C4-O5-C6-C7 3°; C6-C7-N8-H16 9°,0.47
5,C3-C4-O5-C6 -64°; C4-O5-C6-C7 -129°; C6-C7-N8-H16 139°,0.51